## Tautomeric equilibria (calculated, gas phase, 298.15 K, machine-learned potential, ±0.4 kcal/mol)

tautomer A	tautomer B	ΔH (A to B) (kcal/mol)	ΔG (A to B) (kcal/mol)	B at equilibrium (%)
O=C1CC(C2CO2)CO1	OC1=CC(C2CO2)CO1	23.4	22.6	<1
O=C1CC(CCO)CO1	OCCC1C=C(O)OC1	24.3	24.1	<1